Computed acidities (gas phase, 298.15 K, from a machine-learned potential, ±2 kJ/mol):

CC(=O)NCNC(=O)OCBr

{"ion_formed": "CC(=O)NC[N-]C(=O)OCBr", "atom": "N", "deprotonation_enthalpy_kj_per_mol": 1432}
{"ion_formed": "CC(=O)[N-]CNC(=O)OCBr", "atom": "N", "deprotonation_enthalpy_kj_per_mol": 1448}
{"ion_formed": "[CH2-]C(=O)NCNC(=O)OCBr", "atom": "C", "deprotonation_enthalpy_kj_per_mol": 1525}

CSCC(=O)C=CCC(N)=O

{"ion_formed": "CSCC(=O)C=C[CH-]C(N)=O", "atom": "C", "deprotonation_enthalpy_kj_per_mol": 1411}
{"ion_formed": "CS[CH-]C(=O)C=CCC(N)=O", "atom": "C", "deprotonation_enthalpy_kj_per_mol": 1455}
{"ion_formed": "CSCC(=O)C=CCC([NH-])=O", "atom": "N", "deprotonation_enthalpy_kj_per_mol": 1473}

C=CC1CC(C(C)C)OC1=O

{"ion_formed": "C=C[C-]1CC(C(C)C)OC1=O", "atom": "C", "deprotonation_enthalpy_kj_per_mol": 1466}

O=C(CF)Nc1cccc([N+](=O)[O-])c1

{"ion_formed": "O=C(CF)[N-]c1cccc([N+](=O)[O-])c1", "atom": "N", "deprotonation_enthalpy_kj_per_mol": 1400}
{"ion_formed": "O=C([CH-]F)Nc1cccc([N+](=O)[O-])c1", "atom": "C", "deprotonation_enthalpy_kj_per_mol": 1497}

C=Cc1cccc2cc[nH]c12

{"ion_formed": "C=Cc1cccc2cc[n-]c12", "atom": "N", "deprotonation_enthalpy_kj_per_mol": 1445}

NCOC(=O)COO

{"ion_formed": "NCOC(=O)CO[O-]", "atom": "O", "deprotonation_enthalpy_kj_per_mol": 1511}

CC(C)COC(=O)C(N)N

{"ion_formed": "CC(C)COC(=O)[C-](N)N", "atom": "C", "deprotonation_enthalpy_kj_per_mol": 1555}
{"ion_formed": "CC(C)COC(=O)C([NH-])N", "atom": "N", "deprotonation_enthalpy_kj_per_mol": 1590}

O=C1CCC(Br)CC1C(F)(F)F

{"ion_formed": "O=C1CCC(Br)C[C-]1C(F)(F)F", "atom": "C", "deprotonation_enthalpy_kj_per_mol": 1440}
{"ion_formed": "O=C1[CH-]CC(Br)CC1C(F)(F)F", "atom": "C", "deprotonation_enthalpy_kj_per_mol": 1470}

COC(=O)CCC(C)C1CC1

{"ion_formed": "COC(=O)[CH-]CC(C)C1CC1", "atom": "C", "deprotonation_enthalpy_kj_per_mol": 1549}